Calculated reaction enthalpies from bond strengths (isolated molecules, 298.15 K, bond dissociation enthalpies in kcal/mol, ±0.5 kcal/mol)

OCC1CCC(O)CC1 + F → OCC1CCC(O)CC1F + [H][H]
Broken: C-H in OCC1CCC(O)CC1 99.2, F-H in F 136.3
Formed: C-F in OCC1CCC(O)CC1F 115.2, H-H in [H][H] 104.1
ΔH = 235.5 - 219.3 = 16.2 kcal/mol

C#CC1CCC(CO)C1 + [H][H] → C#CC1CCCC1 + CO
Broken: C-C in C#CC1CCC(CO)C1 83.6, H-H in [H][H] 104.1
Formed: C-H in C#CC1CCCC1 96.2, C-H in CO 96.0
ΔH = 187.7 - 192.2 = -4.5 kcal/mol

CC(=O)C1CCC(F)C1 + Cl → CC(=O)C1CCC(F)(Cl)C1 + [H][H]
Broken: C-H in CC(=O)C1CCC(F)C1 99.9, Cl-H in Cl 103.0
Formed: C-Cl in CC(=O)C1CCC(F)(Cl)C1 85.9, H-H in [H][H] 104.1
ΔH = 202.9 - 190.0 = 12.9 kcal/mol